## Reaction enthalpies from bond strengths, computed (gas phase, 298.15 K, bond dissociation enthalpies in kJ/mol, from a machine-learned potential, ±2 kJ/mol)

CC(C)(C)C1NCCCO1 + C → CC(C)(C)C + C1CNCOC1
Broken: C-C in CC(C)(C)C1NCCCO1 351.9, C-H in C 438.0
Formed: C-C in CC(C)(C)C 366.4, C-H in C1CNCOC1 396.2
ΔH = 789.9 - 762.6 = 27.3 kJ/mol